Bond dissociation enthalpy by substituent (calculated, gas phase, 298.15 K, machine-learned potential, ±1.7 kJ/mol)

substituent: molecule; product; bond dissociation enthalpy (kJ/mol)
H: CC(N)CS; C[CH]N + [CH2]S; 326.0
formyl: NC(CS)CC=O; N[CH]CC=O + [CH2]S; 324.2
ethyl: CCCC(N)CS; CCC[CH]N + [CH2]S; 325.5
dimethylamino: CN(C)CC(N)CS; CN(C)C[CH]N + [CH2]S; 315.6
carbamoyl: NC(=O)CC(N)CS; N[CH]CC(N)=O + [CH2]S; 326.1